**Computed reaction enthalpies from bond strengths (gas phase, 298.15 K, bond dissociation enthalpies in kJ/mol, ±2 kJ/mol)**

Cc1cnccc1CN + N -> NCc1ccncc1CN + [H][H]
Broken: C-H in Cc1cnccc1CN 374.5, N-H in N 448.6
Formed: C-N in NCc1ccncc1CN 308.1, H-H in [H][H] 435.4
ΔH = 823.1 - 743.5 = 79.6 kJ/mol